Reaction thermochemistry, calculated (isolated molecules, 298.15 K, ±0.7 kcal/mol)

reaction: heat of reaction (kcal/mol), Gibbs energy of reaction (kcal/mol)
CC1CC(CO)CCC1=O + FC(F)F (fluoroform) -> O=C1CCC(CO)CC1C(F)(F)F + C (methane): -5.1, -3.1
OCC1CCC(O)C(C(F)(F)F)C1 -> O=C1CCC(CO)CC1C(F)(F)F + [H][H] (hydrogen): 18.4, 9.4